## Calculated isomers (isolated molecules, 298.15 K)

### C12H13FN4O (±0.8 kcal/mol)

{"isomer": "C=Cc1nnc(CCO)c2cc(NN)cc(F)c12", "enthalpy_above_the_lowest_of_these_kcal_per_mol": 29.7}
{"isomer": "Cc1ccc(NN)cc1[C@H](O)c1cncnc1F", "enthalpy_above_the_lowest_of_these_kcal_per_mol": 0.0}

### C6H7FN4O2S (±0.2 kcal/mol)

{"isomer": "CS(=O)(=O)/C=C\\c1nnnc(F)c1N", "enthalpy_above_the_lowest_of_these_kcal_per_mol": 2.7}
{"isomer": "CS(=O)(=O)/C=C/c1nnnc(F)c1N", "enthalpy_above_the_lowest_of_these_kcal_per_mol": 0.0}

### C10H18O3 (±0.2 kcal/mol)

{"isomer": "CC(=O)O[C@H]1C[C@H](C(C)(C)C)CO1", "enthalpy_above_the_lowest_of_these_kcal_per_mol": 0.0}
{"isomer": "CC(=O)O[C@H]1C[C@@H](C(C)(C)C)CO1", "enthalpy_above_the_lowest_of_these_kcal_per_mol": 0.0}

### C11H19NO (±0.2 kcal/mol)

{"isomer": "C1CCC(O[C@H]2C[C@H]3NCC[C@@H]32)C1", "enthalpy_above_the_lowest_of_these_kcal_per_mol": 23.9}
{"isomer": "C1CCC(O[C@H]2C[C@@H]3NCC[C@@H]32)C1", "enthalpy_above_the_lowest_of_these_kcal_per_mol": 0.5}
{"isomer": "C1CCC(O[C@H]2C[C@H]3NCC[C@H]32)C1", "enthalpy_above_the_lowest_of_these_kcal_per_mol": 0.0}